**Proton affinities (computed, isolated molecules, 298.15 K, ±2 kJ/mol)**

COC1CN(OC(C)=O)CCO1:

ion formed               atom  proton affinity (kJ/mol)
COC1C[NH+](OC(C)=O)CCO1  N     940
C[OH+]C1CN(OC(C)=O)CCO1  O     869
COC1CN(OC(C)=O)CC[OH+]1  O     824
COC1CN([OH+]C(C)=O)CCO1  O     785

COC1CN(S)CCO1:

ion formed          atom  proton affinity (kJ/mol)
COC1C[NH+](S)CCO1   N     918
C[OH+]C1CN(S)CCO1   O     827
COC1CN(S)CC[OH+]1   O     822
COC1CN([SH2+])CCO1  S     802

COC1CN(SC)CCO1:

ion formed          atom  proton affinity (kJ/mol)
COC1C[NH+](SC)CCO1  N     931
COC1CN([SH+]C)CCO1  S     853
C[OH+]C1CN(SC)CCO1  O     844
COC1CN(SC)CC[OH+]1  O     832